**Conformers, computed (isolated molecules, atoms numbered as in the SMILES, hydrogens last, from a machine-learned potential, ±0.1 kcal/mol)**

Cc1ccc(/C=C/c2cccc([SiH3])c2)cc1

conformer: shape | relative energy (kcal/mol)
1: C4-C5-C6-C7 -10°; C6-C7-C8-C9 -9° | 0.00
2: C4-C5-C6-C7 179°; C6-C7-C8-C9 -177° | 0.06
3: C4-C5-C6-C7 -179°; C6-C7-C8-C9 -178° | 0.13

Cc1nc(CO)c(Cl)o1

1: N3-C4-C5-O6 -55°; C4-C5-O6-H15 50° | 0.00
2: N3-C4-C5-O6 -75°; C4-C5-O6-H15 -57° | 1.48

CC(C)(C)c1ccnc(N)c1

1: C1-C2-C5-C6 179°; N8-C9-N10-H23 18° | 0.00
2: C1-C2-C5-C6 3°; N8-C9-N10-H23 -153° | 0.31

N[C@H]1C[C@@H](CO)CCC1=O

1: H11-N1-C2-C3 -63°; C3-C4-C5-O6 -176°; C4-C5-O6-H19 179° | 0.00
2: H11-N1-C2-C3 -174°; C3-C4-C5-O6 -62°; C4-C5-O6-H19 178° | 0.34
3: H11-N1-C2-C3 -176°; C3-C4-C5-O6 -177°; C4-C5-O6-H19 69° | 0.35
4: H11-N1-C2-C3 -172°; C3-C4-C5-O6 62°; C4-C5-O6-H19 -179° | 0.36
5: H11-N1-C2-C3 -177°; C3-C4-C5-O6 63°; C4-C5-O6-H19 -76° | 0.66

COC(=O)[C@H]1CCOCC[C@H]1OC

1: C1-O2-C3-O4 0°; O2-C3-C5-C6 46°; C10-C11-O12-C13 -93° | 0.00
2: C1-O2-C3-O4 -1°; O2-C3-C5-C6 -178°; C10-C11-O12-C13 -168° | 0.10
3: C1-O2-C3-O4 -2°; O2-C3-C5-C6 166°; C10-C11-O12-C13 -162° | 0.52
4: C1-O2-C3-O4 -3°; O2-C3-C5-C6 127°; C10-C11-O12-C13 -79° | 1.71

COC(=O)[C@H]1CCOCC[C@@H]1OC

1: C1-O2-C3-O4 3°; O2-C3-C5-C6 31°; C10-C11-O12-C13 167° | 0.00
2: C1-O2-C3-O4 2°; O2-C3-C5-C6 35°; C10-C11-O12-C13 82° | 0.02
3: C1-O2-C3-O4 -2°; O2-C3-C5-C6 -153°; C10-C11-O12-C13 82° | 0.46
4: C1-O2-C3-O4 -1°; O2-C3-C5-C6 110°; C10-C11-O12-C13 87° | 0.48
5: C1-O2-C3-O4 0°; O2-C3-C5-C6 90°; C10-C11-O12-C13 83° | 0.60